Tautomeric equilibria, calculated (gas phase, 298.15 K, machine-learned potential, ±0.7 kcal/mol):

tautomer A,tautomer B,ΔH (A to B) (kcal/mol),ΔG (A to B) (kcal/mol)
CC(C)(C)C1=C(S(N)(=O)=O)NN=CC1=CN=O,CC(C)(C)c1c(C=NO)cnnc1S(N)(=O)=O,-22.0,-22.2
CC(C)(C)C1=C(S(N)(=O)=O)NN=CC1=C=NO,CC(C)(C)c1c(C=NO)cnnc1S(N)(=O)=O,-27.8,-27.1
CC(C)(C)c1c(CN=O)cnnc1S(N)(=O)=O,CC(C)(C)c1c(C=NO)cnnc1S(N)(=O)=O,-19.3,-19.1
CC(C)(C)c1c(OC(F)F)ccc(CN=O)c1Br,CC(C)(C)c1c(OC(F)F)ccc(C=NO)c1Br,-16.9,-16.6